## Bond lengths and angles (computed, gas phase, atoms numbered as in the SMILES, hydrogens last)

### C[Si](C)(C)C[C@H](Cl)CC=O

| bond | length (Å) |
| --- | --- |
| C1-Si2 | 1.868 |
| Si2-C3 | 1.866 |
| Si2-C4 | 1.869 |
| Si2-C5 | 1.891 |
| C5-C6 | 1.518 |
| C6-Cl7 | 1.806 |
| C6-C8 | 1.517 |
| C8-C9 | 1.504 |
| C9=O10 | 1.207 |

| angle | value (degrees) |
| --- | --- |
| C1-Si2-C3 | 110.3 |
| C1-Si2-C4 | 110.0 |
| C1-Si2-C5 | 108.7 |
| C3-Si2-C4 | 109.0 |
| C3-Si2-C5 | 111.9 |
| C4-Si2-C5 | 106.8 |
| Si2-C5-C6 | 116.8 |
| C5-C6-Cl7 | 110.2 |
| C5-C6-C8 | 113.8 |
| Cl7-C6-C8 | 107.5 |
| C6-C8-C9 | 113.5 |
| C8-C9-O10 | 124.7 |

### CO/C(O)=C/C(=O)CNC(C)=O

| bond | length (Å) |
| --- | --- |
| C1-O2 | 1.435 |
| O2-C3 | 1.318 |
| C3-O4 | 1.304 |
| C3=C5 | 1.378 |
| C5-C6 | 1.414 |
| C6=O7 | 1.256 |
| C6-C8 | 1.509 |
| C8-N9 | 1.435 |
| N9-C10 | 1.353 |
| C10-C11 | 1.508 |
| C10=O12 | 1.221 |

| angle | value (degrees) |
| --- | --- |
| C1-O2-C3 | 117.0 |
| O2-C3-O4 | 117.0 |
| O2-C3-C5 | 120.3 |
| O4-C3-C5 | 122.7 |
| C3-C5-C6 | 117.9 |
| C5-C6-O7 | 122.9 |
| C5-C6-C8 | 118.1 |
| O7-C6-C8 | 119.0 |
| C6-C8-N9 | 110.0 |
| C8-N9-C10 | 120.8 |
| N9-C10-C11 | 115.9 |
| N9-C10-O12 | 121.8 |
| C11-C10-O12 | 122.3 |

### CO/C(O)=C\C(=O)CNC(C)=O

| bond | length (Å) |
| --- | --- |
| C1-O2 | 1.434 |
| O2-C3 | 1.323 |
| C3-O4 | 1.345 |
| C3=C5 | 1.353 |
| C5-C6 | 1.451 |
| C6=O7 | 1.224 |
| C6-C8 | 1.517 |
| C8-N9 | 1.434 |
| N9-C10 | 1.351 |
| C10-C11 | 1.509 |
| C10=O12 | 1.222 |

| angle | value (degrees) |
| --- | --- |
| C1-O2-C3 | 118.6 |
| O2-C3-O4 | 113.3 |
| O2-C3-C5 | 123.3 |
| O4-C3-C5 | 123.4 |
| C3-C5-C6 | 127.2 |
| C5-C6-O7 | 120.2 |
| C5-C6-C8 | 120.1 |
| O7-C6-C8 | 119.7 |
| C6-C8-N9 | 108.9 |
| C8-N9-C10 | 121.1 |
| N9-C10-C11 | 115.8 |
| N9-C10-O12 | 122.1 |
| C11-C10-O12 | 122.2 |